## Bonds broken and formed (calculated, gas phase, 298.15 K, bond dissociation enthalpies in kJ/mol, machine-learned potential, ±2 kJ/mol)

O=Cc1ccoc1 + BrBr -> Brc1ccoc1 + O=CBr: ΔH -8.4 kJ/mol
  broken: C-C in O=Cc1ccoc1 443.2, Br-Br in BrBr 192.5
  formed: C-Br in Brc1ccoc1 361.0, C-Br in O=CBr 283.1